# Calculated enthalpies of homolysis (isolated molecules, 298.15 K, some bonds left out, from a machine-learned potential, ±0.5 kcal/mol)

## Cc1ccc(CN(C=O)CF)cc1

bond,radicals formed,enthalpy of homolysis (kcal/mol)
C-N,[CH2]c1ccc(C)cc1 + O=C[N]CF,84.8
C-H,Cc1ccc([CH]N(C=O)CF)cc1 + [H],87.9
C-H,[CH2]c1ccc(CN(C=O)CF)cc1 + [H],89.5
C-H,Cc1ccc(CN([C]=O)CF)cc1 + [H],94.6
C-N,Cc1ccc(C[N]CF)cc1 + [CH]=O,96.3
C-C,Cc1cc[c]cc1 + [CH2]N(C=O)CF,98.6
C-H,Cc1ccc(CN([CH]F)C=O)cc1 + [H],99.5
C-N,Cc1ccc(C[N]C=O)cc1 + [CH2]F,100.0
C-C,[CH3] + O=CN(CF)Cc1cc[c]cc1,103.5
C-F,[CH2]N(C=O)Cc1ccc(C)cc1 + [F],109.7
C-H,Cc1c[c]c(CN(C=O)CF)cc1 + [H],112.6
C-H,Cc1[c]cc(CN(C=O)CF)cc1 + [H],112.6

## C#CN1CCN(Br)CC1

bond,radicals formed,enthalpy of homolysis (kcal/mol)
Br-N,C#CN1CC[N]CC1 + [Br],47.9
C-H,C#CN1[CH]CN(Br)CC1 + [H],94.4
C-H,[C]#CN1CCN(Br)CC1 + [H],114.5
C-N,[C]#C + BrN1CC[N]CC1,114.8

## CC(=O)NCOC(=O)CS(C)(=O)=O

bond,radicals formed,enthalpy of homolysis (kcal/mol)
C-S,[CH2]C(=O)OCNC(C)=O + C[S](=O)=O,68.1
C-S,CC(=O)NCOC(=O)C[S](=O)=O + [CH3],75.5
C-O,[CH2]NC(C)=O + CS(=O)(=O)CC([O])=O,92.2
C-C,[CH3] + CS(=O)(=O)CC(=O)OCN[C]=O,92.6
C-C,CC(=O)NCO[C]=O + [CH2]S(C)(=O)=O,97.0
C-H,[CH2]C(=O)NCOC(=O)CS(C)(=O)=O + [H],99.2
C-N,C[C]=O + CS(=O)(=O)CC(=O)OC[NH],101.0
C-H,CC(=O)N[CH]OC(=O)CS(C)(=O)=O + [H],102.2
C-N,CC([NH])=O + [CH2]OC(=O)CS(C)(=O)=O,102.2
C-H,CC(=O)NCOC(=O)[CH]S(C)(=O)=O + [H],103.0
C-H,[CH2]S(=O)(=O)CC(=O)OCNC(C)=O + [H],104.6
C-O,CC(=O)NC[O] + CS(=O)(=O)C[C]=O,105.3
N-H,CC(=O)[N]COC(=O)CS(C)(=O)=O + [H],111.9

## C=Cc1nccc(C(C)=O)n1

bond,radicals formed,enthalpy of homolysis (kcal/mol)
C-C,C=Cc1nccc([C]=O)n1 + [CH3],89.4
C-C,C=Cc1n[c]ccn1 + C[C]=O,91.8
C-H,[CH2]C(=O)c1ccnc(C=C)n1 + [H],95.4
C-H,C=Cc1n[c]cc(C(C)=O)n1 + [H],106.6
C-H,C=[C]c1nccc(C(C)=O)n1 + [H],112.4
C-H,[CH]=Cc1nccc(C(C)=O)n1 + [H],112.5
C-C,[CH]=C + CC(=O)c1ccn[c]n1,115.3
C-H,C=Cc1nc[c]c(C(C)=O)n1 + [H],116.6